# Bonds broken and formed (computed, gas phase, 298.15 K, bond dissociation enthalpies in kJ/mol, ±2 kJ/mol)

CC(=O)OC=O + N -> CN + O=COC=O; broken C-C in CC(=O)OC=O 395.0, N-H in N 448.6; formed C-N in CN 352.4, C-H in O=COC=O 408.9; ΔH 843.6 - 761.3 = 82.3 kJ/mol

C#CCC(O)COC(C)=O + Br -> C#CCC(O)CBr + CC(=O)O; broken C-O in C#CCC(O)COC(C)=O 377.4, Br-H in Br 364.7; formed C-Br in C#CCC(O)CBr 302.3, O-H in CC(=O)O 457.3; ΔH 742.1 - 759.6 = -17.5 kJ/mol